## Calculated reaction enthalpies from bond strengths (gas phase, 298.15 K, bond dissociation enthalpies in kJ/mol, ±3 kJ/mol)

C=CCOC(=O)OCc1ccc(C)cc1 + hydrogen bromide (Br) -> C=CBr + COC(=O)OCc1ccc(C)cc1; broken C-C in C=CCOC(=O)OCc1ccc(C)cc1 417.5, Br-H in hydrogen bromide (Br) 364.7; formed C-Br in C=CBr 333.9, C-H in COC(=O)OCc1ccc(C)cc1 417.4; ΔH 782.2 - 751.3 = 30.9 kJ/mol